Proton affinities (calculated, isolated molecules, 298.15 K, from a machine-learned potential, ±2 kJ/mol):

CCNC(=O)OCC#N

ion formed: atom, proton affinity (kJ/mol)
CCNC(=[OH+])OCC#N: O, 830

CCNC(=O)OCC(=O)O

CCNC(=[OH+])OCC(=O)O: O, 887
CCNC(=O)[OH+]CC(=O)O: O, 782

CCNC(=O)OCC(=O)OC

CCNC(=[OH+])OCC(=O)OC: O, 903
CCNC(=O)[OH+]CC(=O)OC: O, 800

CCNC(=O)OCC(N)=O

CCNC(=[OH+])OCC(N)=O: O, 920
CCNC(=O)OCC(N)=[OH+]: O, 919

CCNC(=O)OCC1CC1

CCNC(=[OH+])OCC1CC1: O, 888
CCNC(=O)[OH+]CC1CC1: O, 790

CCNC(=O)OCCl

CCNC(=[OH+])OCCl: O, 858

CCNC(=O)OCO

CCNC(=[OH+])OCO: O, 872
CCNC(=O)[OH+]CO: O, 759

CCNC(=O)OCS(C)(=O)=O

CCNC(=[OH+])OCS(C)(=O)=O: O, 877